## Conformers (calculated, gas phase, atoms numbered as in the SMILES, hydrogens last, from a machine-learned potential, ±0.004 eV)

### C[C@H]1CCC[C@H]2CSCCC[C@H]2[C@@H](O[C@@H](C)OC(F)(F)F)C1

conformer: shape | energy above the lowest (eV)
1: C12-C13-O14-C15 -79°; C13-O14-C15-C16 170°; O14-C15-O17-C18 134°; C15-O17-C18-F19 178° | 0.000
2: C12-C13-O14-C15 -86°; C13-O14-C15-C16 167°; O14-C15-O17-C18 136°; C15-O17-C18-F19 177° | 0.001
3: C12-C13-O14-C15 -131°; C13-O14-C15-C16 174°; O14-C15-O17-C18 138°; C15-O17-C18-F19 -63° | 0.014
4: C12-C13-O14-C15 -76°; C13-O14-C15-C16 -31°; O14-C15-O17-C18 87°; C15-O17-C18-F19 179° | 0.143
5: C12-C13-O14-C15 -90°; C13-O14-C15-C16 167°; O14-C15-O17-C18 -73°; C15-O17-C18-F19 -74° | 0.203

### C[C@H]1CCC[C@H]2CSCCC[C@@H]2[C@H](O[C@H](C)OC(F)(F)F)C1

1: C12-C13-O14-C15 131°; C13-O14-C15-C16 -170°; O14-C15-O17-C18 -134°; C15-O17-C18-F19 62° | 0.000
2: C12-C13-O14-C15 136°; C13-O14-C15-C16 -166°; O14-C15-O17-C18 -133°; C15-O17-C18-F19 61° | 0.025
3: C12-C13-O14-C15 75°; C13-O14-C15-C16 -173°; O14-C15-O17-C18 -133°; C15-O17-C18-F19 -178° | 0.101
4: C12-C13-O14-C15 127°; C13-O14-C15-C16 -169°; O14-C15-O17-C18 -132°; C15-O17-C18-F19 -177° | 0.114
5: C12-C13-O14-C15 133°; C13-O14-C15-C16 -171°; O14-C15-O17-C18 -134°; C15-O17-C18-F19 -58° | 0.141

### C[C@H]1CCC[C@H]2N[C@H](F)[C@@H](NN)CN[C@H]2C1

1: C8-C10-N11-N12 -53°; C10-N11-N12-H32 99° | 0.000
2: C8-C10-N11-N12 -73°; C10-N11-N12-H32 -27° | 0.059
3: C8-C10-N11-N12 177°; C10-N11-N12-H32 -34° | 0.060
4: C8-C10-N11-N12 65°; C10-N11-N12-H32 -92°; hydrogen bond N12-H···N14 2.14 Å | 0.117

### C[C@H]1CCC[C@H]2N[C@H](F)[C@@H](NN)CN[C@@H]2C1

1: C8-C10-N11-N12 -168°; C10-N11-N12-H32 -154° | 0.000
2: C8-C10-N11-N12 -165°; C10-N11-N12-H32 31° | 0.021
3: C8-C10-N11-N12 -74°; C10-N11-N12-H32 33° | 0.059
4: C8-C10-N11-N12 -166°; C10-N11-N12-H32 90° | 0.077
5: C8-C10-N11-N12 -83°; C10-N11-N12-H32 -161° | 0.080

### C[C@H]1CCC[C@H]2N[C@@H](F)[C@H](NN)CN[C@@H]2C1

1: C8-C10-N11-N12 -56°; C10-N11-N12-H32 95° | 0.000
2: C8-C10-N11-N12 -52°; C10-N11-N12-H32 -152° | 0.006
3: C8-C10-N11-N12 81°; C10-N11-N12-H32 -82° | 0.031
4: C8-C10-N11-N12 -56°; C10-N11-N12-H32 -157° | 0.037
5: C8-C10-N11-N12 -64°; C10-N11-N12-H32 -84° | 0.088

### C[C@H]1CCC[C@@H]2NCC[C@H](C(=O)Nc3ccccc3B(O)O)[C@@H]12

1: C9-C10-C11-O12 -74°; C10-C11-N13-C14 179°; C11-N13-C14-C15 -30°; C18-C19-B20-O21 152°; C19-B20-O21-H46 -5°; C1 on C2 axial; N7 on C6 equatorial; C10 on C23 equatorial; C5 on C6 equatorial; C11 on C10 equatorial; C2 on C23 equatorial | 0.000
2: C9-C10-C11-O12 -87°; C10-C11-N13-C14 -178°; C11-N13-C14-C15 2°; C18-C19-B20-O21 179°; C19-B20-O21-H46 180°; hydrogen bond N13-H···O21 1.89 Å | 0.208
3: C9-C10-C11-O12 -57°; C10-C11-N13-C14 177°; C11-N13-C14-C15 1°; C18-C19-B20-O21 2°; C19-B20-O21-H46 -180°; hydrogen bond N13-H···O22 1.89 Å | 0.252
4: C9-C10-C11-O12 -63°; C10-C11-N13-C14 -11°; C11-N13-C14-C15 -45°; C18-C19-B20-O21 28°; C19-B20-O21-H46 6°; hydrogen bond N13-H···O22 2.11 Å | 0.312
5: C9-C10-C11-O12 -49°; C10-C11-N13-C14 -7°; C11-N13-C14-C15 126°; C18-C19-B20-O21 143°; C19-B20-O21-H46 -179° | 0.452